**Effects of one substituent (computed, isolated molecules, 298.15 K, from a machine-learned potential, ±0.02 eV)**

Bond dissociation enthalpy:

substituent,molecule,product,bond dissociation enthalpy (eV)
dimethylphosphino,CP(C)CC=C=O,CP(C)C[C]=C=O + [H],4.278
fluoromethyl,O=C=CCCF,O=C=[C]CCF + [H],4.413
4-(trifluoromethyl)phenyl,O=C=CCc1ccc(C(F)(F)F)cc1,O=C=[C]Cc1ccc(C(F)(F)F)cc1 + [H],4.422
mercapto,O=C=CCS,O=C=[C]CS + [H],4.421
4-chlorophenyl,O=C=CCc1ccc(Cl)cc1,O=C=[C]Cc1ccc(Cl)cc1 + [H],4.389
cyclopropyl,O=C=CCC1CC1,O=C=[C]CC1CC1 + [H],4.398
hydroxy,O=C=CCO,O=C=[C]CO + [H],4.427
methyl,CCC=C=O,CC[C]=C=O + [H],4.380
aminomethyl,NCCC=C=O,NCC[C]=C=O + [H],4.384
isopropenyl,C=C(C)CC=C=O,C=C(C)C[C]=C=O + [H],4.386
chloromethyl,O=C=CCCCl,O=C=[C]CCCl + [H],4.402
2-thienyl,O=C=CCc1cccs1,O=C=[C]Cc1cccs1 + [H],4.426

Hydrolysis of the C(=O)-O bond with O:

substituent,molecule,product,reaction enthalpy (eV)
vinyl,C=CC(O)C(=O)OCOC,C=CC(O)C(=O)O + COCO,0.062
nitro,COCOC(=O)C(O)[N+](=O)[O-],COCO + O=C(O)C(O)[N+](=O)[O-],0.132
bromo,COCOC(=O)C(O)Br,COCO + O=C(O)C(O)Br,0.111
methoxy,COCOC(=O)C(O)OC,COC(O)C(=O)O + COCO,0.064
mercapto,COCOC(=O)C(O)S,COCO + O=C(O)C(O)S,0.070
methylsulfonyl,COCOC(=O)C(O)S(C)(=O)=O,COCO + CS(=O)(=O)C(O)C(=O)O,0.096
amino,COCOC(=O)C(N)O,COCO + NC(O)C(=O)O,0.029
trifluoromethyl,COCOC(=O)C(O)C(F)(F)F,COCO + O=C(O)C(O)C(F)(F)F,0.104
fluoro,COCOC(=O)C(O)F,COCO + O=C(O)C(O)F,0.085
H,COCOC(=O)CO,COCO + O=C(O)CO,0.052
acetamido,COCOC(=O)C(O)NC(C)=O,CC(=O)NC(O)C(=O)O + COCO,-0.068
aminomethyl,COCOC(=O)C(O)CN,COCO + NCC(O)C(=O)O,-0.024